## Reaction thermochemistry, computed (isolated molecules, 298.15 K, ±0.03 eV)

reaction	ΔH (eV)	Gibbs energy of reaction (eV)
N#CCC=Cc1ccccc1 + C = C=CCC#N + Cc1ccccc1	0.295	0.182
N#CCC=Cc1ccccc1 + Cl = N#CCCC(Cl)c1ccccc1	-0.582	-0.096
N#CCC=Cc1ccccc1 + ClCl = N#CCC=Cc1ccccc1Cl + Cl	-1.236	-1.203
N#CCC=Cc1ccccc1 + O[N+](=O)[O-] = N#CCC=Cc1cccc([N+](=O)[O-])c1 + O	-1.318	-1.252
N#CCC=Cc1ccccc1 + Br = N#CCC(Br)Cc1ccccc1	-0.668	-0.182
N#CCC=Cc1ccccc1 + ClCl = N#CC(Cl)C=Cc1ccccc1 + Cl	-1.016	-0.992
N#CCC=Cc1ccccc1 + Cl = N#CCC(Cl)Cc1ccccc1	-0.590	-0.106
N#CCC=Cc1ccccc1 + C = C#N + CCC=Cc1ccccc1	0.395	0.369
Fc1cc(Cl)ccn1 + ClCl = Fc1cc(Cl)c(Cl)cn1 + Cl	-1.112	-1.089
Fc1cc(Cl)ccn1 + O[N+](=O)[O-] = O=[N+]([O-])c1c(Cl)ccnc1F + O	-0.755	-0.710
Fc1cc(Cl)ccn1 + ClCl = Fc1cc(Cl)cc(Cl)n1 + Cl	-1.261	-1.240
Fc1cc(Cl)ccn1 + O[N+](=O)[O-] = O=[N+]([O-])c1cnc(F)cc1Cl + O	-0.893	-0.838